Calculated bond lengths and angles of CS(=O)(=O)C(=O)Cc1ccc(Cl)cc1 (gas phase, atoms numbered as in the SMILES, hydrogens last)

bond: length (Å)
C1-S2: 1.760
S2=O3: 1.434
S2=O4: 1.435
S2-C5: 1.831
C5=O6: 1.199
C5-C7: 1.511
C7-C8: 1.510
C8:C9: 1.393
C9:C10: 1.389
C10:C11: 1.388
C11-Cl12: 1.731
C11:C13: 1.388
C13:C14: 1.389
C14:C8: 1.393

angle: value (degrees)
C1-S2-O3: 109.6
C1-S2-O4: 109.6
C1-S2-C5: 103.0
O3-S2-O4: 119.9
O3-S2-C5: 106.3
O4-S2-C5: 107.0
S2-C5-O6: 119.8
S2-C5-C7: 113.8
O6-C5-C7: 126.4
C5-C7-C8: 109.6
C7-C8-C9: 120.2
C7-C8-C14: 120.4
C9-C8-C14: 119.3
C8-C9-C10: 120.7